**Computed vibrations (isolated molecules, harmonic)**

**CS[C@]1([C@H](N)C#N)CCC[C@@H](C(C)(C)CNO)C[C@@H]1CO, C15H29N3O2S**

Harmonic vibrations (cm^-1): 40, 49, 56, 74, 96, 115, 118, 132, 148, 170, 177, 200, 206, 211, 218, 233, 249, 253, 263, 267, 271, 280, 295, 314, 318, 341, 350, 365, 394, 404, 420, 442, 457, 467, 497, 504, 514, 531, 574, 590, 603, 642, 677, 732, 740, 793, 834, 859, 867, 887, 906, 921, 934, 940, 954, 956, 970, 978, 980, 994, 1014, 1021, 1027, 1051, 1061, 1081, 1089, 1102, 1112, 1127, 1139, 1160, 1166, 1181, 1197, 1208, 1227, 1259, 1260, 1268, 1275, 1304, 1310, 1326, 1352, 1356, 1358, 1369, 1374, 1379, 1384, 1391, 1399, 1399, 1405, 1412, 1417, 1419, 1424, 1428, 1470, 1486, 1490, 1492, 1494, 1496, 1503, 1508, 1511, 1514, 1521, 1529, 1539, 1644, 2287, 2987, 3009, 3022, 3024, 3027, 3030, 3036, 3044, 3045, 3053, 3058, 3080, 3082, 3088, 3094, 3098, 3101, 3105, 3107, 3112, 3113, 3114, 3140, 3154, 3486, 3497, 3576, 3692, 3776
Zero-point energy: 1161.8 kJ/mol
Entropy at 298.15 K (vibrations below 60 cm^-1 counted as 60): 654.5 J/(mol K)
Rotational constants (GHz): 0.396, 0.248, 0.202

**CS[C@]1([C@@H](N)C#N)CCC[C@H](C(C)(C)CNO)C[C@@H]1CO, C15H29N3O2S**

Harmonic vibrations (cm^-1): 31, 43, 64, 70, 77, 101, 110, 120, 134, 145, 157, 172, 188, 198, 211, 227, 231, 238, 252, 264, 272, 280, 287, 295, 304, 309, 333, 348, 355, 374, 387, 402, 419, 439, 456, 478, 492, 509, 575, 580, 600, 628, 685, 722, 737, 790, 847, 857, 865, 873, 887, 901, 916, 923, 944, 961, 976, 982, 986, 993, 1020, 1033, 1050, 1057, 1067, 1081, 1088, 1094, 1099, 1104, 1123, 1155, 1171, 1183, 1207, 1226, 1235, 1242, 1254, 1261, 1283, 1303, 1324, 1326, 1330, 1342, 1358, 1361, 1368, 1371, 1378, 1393, 1393, 1397, 1398, 1400, 1403, 1412, 1426, 1445, 1468, 1478, 1487, 1489, 1493, 1500, 1501, 1506, 1510, 1514, 1517, 1518, 1531, 1661, 2293, 2994, 3016, 3018, 3024, 3032, 3033, 3036, 3037, 3039, 3040, 3053, 3053, 3071, 3079, 3090, 3095, 3096, 3098, 3109, 3112, 3122, 3126, 3141, 3161, 3501, 3505, 3593, 3836, 3843
Zero-point energy: 1157.9 kJ/mol
Entropy at 298.15 K (vibrations below 60 cm^-1 counted as 60): 674.5 J/(mol K)
Rotational constants (GHz): 0.455, 0.172, 0.157

**CS[C@]1(C)C[C@H](CC(=O)N[C@H]2CCCc3cnccc32)[C@H](O)CN1, C18H27N3O2S**

Harmonic vibrations (cm^-1): 8, 19, 34, 38, 54, 72, 90, 113, 120, 143, 150, 174, 186, 208, 234, 247, 266, 277, 281, 293, 310, 313, 343, 358, 386, 394, 413, 426, 441, 446, 456, 486, 498, 527, 558, 575, 580, 598, 626, 638, 644, 664, 726, 740, 749, 758, 791, 817, 822, 848, 868, 874, 910, 916, 944, 947, 952, 958, 969, 978, 989, 997, 1028, 1032, 1049, 1072, 1077, 1081, 1090, 1116, 1132, 1135, 1143, 1158, 1168, 1180, 1196, 1201, 1205, 1229, 1236, 1240, 1249, 1268, 1276, 1280, 1286, 1306, 1316, 1325, 1338, 1351, 1358, 1361, 1376, 1382, 1382, 1384, 1397, 1402, 1409, 1423, 1445, 1446, 1467, 1471, 1484, 1485, 1490, 1495, 1496, 1500, 1504, 1510, 1516, 1526, 1551, 1611, 1640, 1714, 2989, 3003, 3020, 3022, 3028, 3036, 3038, 3040, 3043, 3052, 3059, 3078, 3080, 3095, 3097, 3098, 3103, 3120, 3124, 3127, 3139, 3150, 3174, 3195, 3531, 3626, 3648
Zero-point energy: 1154.1 kJ/mol
Entropy at 298.15 K (vibrations below 60 cm^-1 counted as 60): 666.0 J/(mol K)
Rotational constants (GHz): 0.425, 0.098, 0.088